# Reaction thermochemistry, calculated (gas phase, 298.15 K, ±0.7 kcal/mol)

reaction: type; reaction enthalpy (kcal/mol)
- NCC1COC(C(F)(F)F)C1 + ClCl (chlorine) ⇌ NCC1COC(C(F)(F)F)C1Cl + Cl (hydrogen chloride): chlorination of a saturated carbon; -27.3
- NCC1COC(C(F)(F)F)C1 + C (methane) ⇌ CC1CC(CN)CO1 + FC(F)F (fluoroform): exchange of groups with methane; 7.0
- NCC1COC(C(N)=O)C1 + ClCl (chlorine) ⇌ NC(=O)C1CC(C(N)Cl)CO1 + Cl (hydrogen chloride): chlorination of a saturated carbon; -35.6
- NCC1COC(C(N)=O)C1 + O (water) ⇌ N (ammonia) + NCC1COC(C(=O)O)C1: hydrolysis of the C(=O)-N bond; 3.5
- NCC1COC(C2CC2)C1 + C (methane) ⇌ CC1COC(C2CC2)C1 + CN (methylamine): exchange of groups with methane; 4.8
- NCC1COC(C2CC2)C1 + [H][H] (hydrogen) ⇌ CCCC1CC(CN)CO1: opening of the three-membered ring with hydrogen; -35.7